Bond dissociation enthalpy by substituent, calculated (gas phase, 298.15 K, machine-learned potential, ±0.02 eV)

| substituent | molecule | product | bond dissociation enthalpy (eV) |
| --- | --- | --- | --- |
| cyanomethyl | N#CCCc1cccc([N+](=O)[O-])c1 | N#CCCc1[c]ccc([N+](=O)[O-])c1 + [H] | 4.936 |
| phenoxy | O=[N+]([O-])c1cccc(COc2ccccc2)c1 | O=[N+]([O-])c1cc[c]c(COc2ccccc2)c1 + [H] | 4.920 |
| allyl | C=CCCc1cccc([N+](=O)[O-])c1 | C=CCCc1[c]ccc([N+](=O)[O-])c1 + [H] | 4.903 |
| chloromethyl | O=[N+]([O-])c1cccc(CCCl)c1 | O=[N+]([O-])c1cc[c]c(CCCl)c1 + [H] | 4.914 |
| aminomethyl | NCCc1cccc([N+](=O)[O-])c1 | NCCc1[c]ccc([N+](=O)[O-])c1 + [H] | 4.915 |
| propargyl | C#CCCc1cccc([N+](=O)[O-])c1 | C#CCCc1[c]ccc([N+](=O)[O-])c1 + [H] | 4.904 |
| amino | NCc1cccc([N+](=O)[O-])c1 | NCc1[c]ccc([N+](=O)[O-])c1 + [H] | 4.904 |
| H | Cc1cccc([N+](=O)[O-])c1 | Cc1[c]ccc([N+](=O)[O-])c1 + [H] | 4.907 |

| substituent | molecule | product | bond dissociation enthalpy (eV) |
| --- | --- | --- | --- |
| 2-furyl | N#CC(N)(CCc1ccccc1)c1ccco1 | N#C[C](N)c1ccco1 + [CH2]Cc1ccccc1 | 2.799 |
| H | N#CC(N)CCc1ccccc1 | N#C[CH]N + [CH2]Cc1ccccc1 | 3.294 |
| allyl | C=CCC(N)(C#N)CCc1ccccc1 | C=CC[C](N)C#N + [CH2]Cc1ccccc1 | 3.331 |
| acetyl | CC(=O)C(N)(C#N)CCc1ccccc1 | CC(=O)[C](N)C#N + [CH2]Cc1ccccc1 | 2.733 |
| fluoro | N#CC(N)(F)CCc1ccccc1 | N#C[C](N)F + [CH2]Cc1ccccc1 | 3.709 |
| 4-pyridyl | N#CC(N)(CCc1ccccc1)c1ccncc1 | N#C[C](N)c1ccncc1 + [CH2]Cc1ccccc1 | 2.928 |

| substituent | molecule | product | bond dissociation enthalpy (eV) |
| --- | --- | --- | --- |
| methoxycarbonyl | COC(=O)CC(C)CCl | C[CH]CC(=O)OC + [CH2]Cl | 3.841 |
| carbamoyl | CC(CCl)CC(N)=O | C[CH]CC(N)=O + [CH2]Cl | 3.846 |
| fluoro | CC(CF)CCl | C[CH]CF + [CH2]Cl | 3.825 |
| methylthio | CSCC(C)CCl | C[CH]CSC + [CH2]Cl | 3.741 |
| trifluoromethyl | CC(CCl)CC(F)(F)F | C[CH]CC(F)(F)F + [CH2]Cl | 3.765 |
| ethynyl | C#CCC(C)CCl | C#CC[CH]C + [CH2]Cl | 3.858 |
| hydroxy | CC(CO)CCl | C[CH]CO + [CH2]Cl | 3.836 |
| vinyl | C=CCC(C)CCl | C=CC[CH]C + [CH2]Cl | 3.835 |